**Electron affinities of radicals, calculated (gas phase, 298.15 K, ±0.5 kcal/mol)**

radical        anion           electron affinity (kcal/mol)
O=C[C]1CCCC1S  O=C[C-]1CCCC1S  44.6
O=CC1CCCC1[S]  O=CC1CCCC1[S-]  57.3